**Calculated reaction enthalpies from bond strengths (gas phase, 298.15 K, bond dissociation enthalpies in kJ/mol, from a machine-learned potential, ±2 kJ/mol)**

CCC(N)(C#N)CCN + hydrogen sulfide (S) -> NCS + CCC(C)(N)C#N
Broken: C-C in CCC(N)(C#N)CCN 354.8, S-H in hydrogen sulfide (S) 380.5
Formed: C-S in NCS 288.9, C-H in CCC(C)(N)C#N 433.6
ΔH = 735.3 - 722.5 = 12.8 kJ/mol